Calculated reaction thermochemistry (isolated molecules, 298.15 K, machine-learned potential, ±0.03 eV)

reaction	reaction enthalpy (eV)
CC(C)(C)C#[N+][O-] + ClCl (chlorine) = CC(C)(C#[N+][O-])CCl + Cl (hydrogen chloride)	-1.166
CC(C)(C)C#[N+][O-] + C (methane) = C#[N+][O-] + CC(C)(C)C (neopentane)	0.274
C#Cc1ncccc1O + ClCl (chlorine) = C#Cc1ncc(Cl)cc1O + Cl (hydrogen chloride)	-1.225
C#Cc1ncccc1O + ClCl (chlorine) = C#Cc1nc(Cl)ccc1O + Cl (hydrogen chloride)	-1.290
C#Cc1ncccc1O + O[N+](=O)[O-] (nitric acid) = C#Cc1ncc([N+](=O)[O-])cc1O + O (water)	-1.186
C#Cc1ncccc1O + [H][H] (hydrogen) = C=Cc1ncccc1O	-1.754
CSCC(F)CC(C)=O + NO (hydroxylamine) = CSCC(F)CC(C)=NO + O (water)	-0.446
CSCC(F)CC(C)=O + ClCl (chlorine) = CSCC(F)C(Cl)C(C)=O + Cl (hydrogen chloride)	-1.087
CSCC(F)CC(C)=O + O (water) = CSCC(F)CC(C)(O)O	-0.265
CSCC(F)CC(C)=O + ClCl (chlorine) = CSCC(F)CC(=O)CCl + Cl (hydrogen chloride)	-1.069